# Computed geometry and vibrations (isolated molecules, Å, at the energy minimum)

## C=C(O[C@H](C)[C@]12CCCC[C@@H]1[C@@H](C=O)C[C@@H](CN)C2)C(=O)O, C17H27NO4

49
C=C(O[C@H](C)[C@]12CCCC[C@@H]1[C@@H](C=O)C[C@@H](CN)C2)C(=O)O
C 1.163 -1.625 -3.042
C 0.723 -2.278 -1.959
O 0.652 -1.843 -0.688
C 1.003 -0.481 -0.420
C 2.516 -0.382 -0.284
C 0.206 -0.002 0.815
C 0.412 -0.898 2.049
C -0.318 -2.242 2.015
C -1.801 -2.068 1.705
C -2.028 -1.245 0.440
C -1.317 0.104 0.550
C -1.637 1.062 -0.601
C -3.127 1.235 -0.728
O -3.752 1.159 -1.757
C -1.046 2.454 -0.328
C 0.437 2.429 0.035
C 0.905 3.823 0.430
N 2.350 3.849 0.656
C 0.688 1.420 1.153
C 0.191 -3.672 -2.036
O -0.275 -4.268 -1.101
O 0.280 -4.200 -3.272
H 1.556 -0.622 -3.000
H 1.123 -2.123 -3.995
H 0.687 0.111 -1.280
H 2.856 -0.845 0.640
H 2.990 -0.903 -1.114
H 2.848 0.655 -0.302
H 1.478 -1.052 2.226
H 0.041 -0.329 2.908
H 0.128 -2.900 1.274
H -0.203 -2.723 2.989
H -2.287 -1.556 2.542
H -2.278 -3.043 1.607
H -3.100 -1.075 0.305
H -1.683 -1.795 -0.434
H -1.717 0.580 1.459
H -1.282 0.671 -1.557
H -3.642 1.484 0.224
H -1.596 2.898 0.511
H -1.211 3.101 -1.192
H 1.019 2.147 -0.847
H 0.685 4.511 -0.387
H 0.323 4.158 1.298
H 2.576 3.448 1.556
H 2.684 4.802 0.678
H 0.141 1.751 2.044
H 1.745 1.399 1.423
H -0.106 -5.081 -3.208

Harmonic vibrations (cm^-1): 23, 42, 50, 61, 67, 77, 92, 108, 124, 142, 161, 186, 216, 228, 235, 246, 259, 270, 303, 320, 333, 341, 351, 362, 388, 399, 422, 440, 442, 476, 505, 506, 527, 536, 584, 588, 611, 633, 656, 722, 740, 797, 815, 826, 841, 852, 860, 864, 868, 880, 904, 915, 938, 954, 974, 984, 1012, 1023, 1033, 1044, 1060, 1076, 1084, 1097, 1107, 1116, 1130, 1140, 1144, 1157, 1161, 1173, 1184, 1192, 1199, 1231, 1254, 1263, 1280, 1296, 1305, 1309, 1317, 1334, 1336, 1355, 1359, 1373, 1378, 1380, 1389, 1390, 1397, 1402, 1409, 1411, 1416, 1420, 1428, 1434, 1452, 1480, 1488, 1490, 1494, 1498, 1507, 1510, 1513, 1517, 1664, 1670, 1779, 1809, 2879, 2947, 2968, 2992, 3003, 3005, 3009, 3031, 3038, 3045, 3051, 3055, 3064, 3065, 3070, 3076, 3079, 3081, 3110, 3130, 3130, 3137, 3192, 3291, 3513, 3595, 3783
Zero-point energy: 1126 kJ/mol
Entropy at 298.15 K (vibrations below 60 cm^-1 counted as 60): 643.2 J/(mol K)
Rotational constants (GHz): 0.368, 0.205, 0.188

## C=C(OC(F)(F)F)[C@H]1CCC[C@]2(C)NCC[C@@H]12, C12H18F3NO

35
C=C(OC(F)(F)F)[C@H]1CCC[C@]2(C)NCC[C@@H]12
C -2.012 -0.125 -1.830
C -0.790 0.352 -1.623
O 0.277 0.183 -2.511
C 0.163 -0.605 -3.594
F -0.154 -1.863 -3.288
F -0.746 -0.164 -4.464
F 1.339 -0.612 -4.200
C -0.318 1.226 -0.496
C -1.446 1.712 0.431
C -1.887 0.702 1.495
C -0.715 0.188 2.335
C 0.364 -0.393 1.438
C -0.091 -1.713 0.817
N 1.620 -0.662 2.154
C 2.683 -0.620 1.120
C 2.106 0.104 -0.126
C 0.794 0.670 0.410
H -2.776 0.068 -1.097
H -2.282 -0.704 -2.697
H 0.097 2.106 -0.999
H -1.068 2.598 0.946
H -2.302 2.040 -0.159
H -2.394 -0.146 1.032
H -2.621 1.179 2.146
H -1.057 -0.556 3.057
H -0.287 1.022 2.903
H -0.990 -1.606 0.216
H -0.282 -2.422 1.622
H 0.683 -2.137 0.179
H 1.775 0.104 2.799
H 2.985 -1.635 0.868
H 3.557 -0.111 1.522
H 1.939 -0.601 -0.936
H 2.769 0.882 -0.502
H 1.069 1.535 1.030

Harmonic vibrations (cm^-1): 22, 27, 82, 112, 134, 156, 178, 188, 218, 257, 270, 284, 346, 354, 387, 398, 430, 433, 451, 474, 509, 551, 586, 619, 634, 656, 697, 725, 740, 764, 806, 829, 852, 863, 868, 876, 882, 903, 938, 961, 979, 1002, 1008, 1018, 1054, 1066, 1095, 1108, 1136, 1144, 1153, 1182, 1213, 1213, 1246, 1248, 1253, 1272, 1280, 1293, 1301, 1307, 1335, 1352, 1360, 1370, 1378, 1384, 1387, 1410, 1430, 1459, 1466, 1488, 1494, 1500, 1503, 1510, 1518, 1527, 1711, 2971, 3006, 3012, 3034, 3048, 3052, 3060, 3075, 3078, 3082, 3092, 3102, 3120, 3136, 3152, 3200, 3291, 3500
Zero-point energy: 775 kJ/mol
Entropy at 298.15 K (vibrations below 60 cm^-1 counted as 60): 512.6 J/(mol K)
Rotational constants (GHz): 0.789, 0.336, 0.280

## C=C(OC(F)(F)F)[C@H]1CCC[C@@]2(C)NCC[C@H]12, C12H18F3NO

35
C=C(OC(F)(F)F)[C@H]1CCC[C@@]2(C)NCC[C@H]12
C -1.817 -2.128 -1.570
C -1.474 -1.405 -0.508
O -1.681 -1.783 0.820
C -2.250 -2.963 1.123
F -2.306 -3.046 2.441
F -3.490 -3.078 0.647
F -1.552 -4.005 0.671
C -0.803 -0.069 -0.542
C -1.691 1.032 0.066
C -0.997 2.397 0.117
C 0.381 2.352 0.787
C 1.244 1.285 0.137
C 1.618 1.680 -1.292
N 2.500 1.015 0.852
C 2.879 -0.366 0.462
C 1.611 -1.068 -0.100
C 0.513 -0.063 0.225
H -2.298 -3.089 -1.514
H -1.599 -1.722 -2.545
H -0.615 0.149 -1.595
H -2.621 1.110 -0.499
H -1.957 0.726 1.081
H -1.639 3.099 0.651
H -0.894 2.789 -0.896
H 0.261 2.106 1.847
H 0.864 3.329 0.730
H 0.749 1.826 -1.930
H 2.183 2.611 -1.258
H 2.251 0.926 -1.757
H 2.292 1.017 1.844
H 3.284 -0.887 1.327
H 3.665 -0.327 -0.290
H 1.435 -2.039 0.360
H 1.693 -1.226 -1.177
H 0.260 -0.186 1.285

Harmonic vibrations (cm^-1): 24, 35, 67, 121, 123, 139, 162, 181, 206, 222, 262, 300, 322, 347, 367, 410, 426, 444, 467, 476, 516, 566, 582, 603, 618, 638, 687, 729, 737, 765, 814, 843, 858, 867, 867, 881, 882, 918, 943, 960, 980, 994, 1015, 1031, 1042, 1064, 1083, 1109, 1139, 1147, 1157, 1181, 1216, 1227, 1242, 1252, 1253, 1280, 1290, 1298, 1302, 1319, 1325, 1326, 1352, 1357, 1375, 1380, 1384, 1409, 1412, 1465, 1466, 1488, 1493, 1500, 1502, 1511, 1518, 1526, 1713, 3002, 3013, 3035, 3041, 3050, 3053, 3059, 3065, 3076, 3080, 3091, 3097, 3116, 3124, 3133, 3187, 3284, 3498
Zero-point energy: 775 kJ/mol
Entropy at 298.15 K (vibrations below 60 cm^-1 counted as 60): 518.9 J/(mol K)
Rotational constants (GHz): 0.844, 0.284, 0.258